Computed geometry (gas phase, Å, at the energy minimum):

19
C6H7F3N2O
C -0.8239 0.9299 -1.4888
H 1.4224 -1.9203 -0.5390
H 1.6438 -0.9577 2.9136
H -1.0689 1.5622 1.5701
C 0.1237 0.1853 0.2385
N 0.0615 0.0612 -1.1442
H -0.1180 -0.8093 2.7498
F -0.9250 2.4808 -3.2338
C -0.7690 1.1355 0.6342
H 0.3693 -2.5559 0.7395
F -2.6158 1.1804 -2.9655
C 0.8486 -0.4154 2.4086
F -0.7671 0.3944 -3.7497
H 0.9172 0.6343 2.6906
H 2.1030 -2.3195 1.0459
N 1.0244 -0.5491 0.9788
C -1.2859 1.2450 -2.8799
O -1.3753 1.6347 -0.4981
C 1.2350 -1.9166 0.5293

Structure: CN(C)c1coc(C(F)(F)F)n1

22
C8H11NO2
O 1.8304 -0.6025 0.5540
H 3.8490 -0.8668 0.1670
H -0.8024 1.2546 -0.2949
H -0.1275 -1.7255 -0.6697
C 3.1803 -0.2866 0.8099
C 1.4829 -0.3177 -0.7804
H 3.3791 -0.5318 1.8487
N -2.4718 3.1024 1.0867
C 0.0231 -0.6821 -0.9654
H -2.4877 0.3716 2.6359
H 1.6370 0.7446 -1.0030
H -1.4263 -0.8794 -2.6316
H 2.1047 -0.8909 -1.4757
C -2.5789 1.9743 1.3130
C -2.6921 0.5415 1.5776
O 0.3356 -0.1791 -3.3012
C -0.8871 0.1826 -0.1422
H 3.3732 0.7775 0.6463
H -3.7280 0.2432 1.4095
H -1.8404 -1.3617 0.9007
C -0.3858 -0.5750 -2.4196
C -1.7671 -0.2934 0.7343

Structure: COC[C@H](C=O)/C=C/CC#N

22
C8H11NO2
H 0.1947 0.9745 -1.4417
C -1.4638 -0.1500 -0.6898
C 0.8924 -2.6563 -0.2240
H 0.9707 -0.9949 -1.4535
H -2.5025 0.0119 -0.4218
C 1.6341 0.1068 2.0709
H 2.2404 0.9979 2.2556
H 0.8757 0.0252 2.8541
O -1.4470 3.2861 -0.3511
H 0.6516 2.1925 0.7089
H 2.2634 -0.7776 2.0902
O 1.0322 0.1588 0.7946
N 1.3428 -3.3021 0.6223
C 0.1297 1.2317 0.6720
C -0.5736 1.0663 -0.6663
H -1.8217 -2.1921 -0.8717
H 0.2965 -2.4473 -2.2036
H -0.6027 1.2176 1.4873
C -1.3863 2.2873 -1.0245
C -1.0838 -1.4030 -0.9422
H -1.9531 2.2099 -1.9702
C 0.3104 -1.8432 -1.2954

Structure: COC[C@H](C=O)/C=C\CC#N

17
C7H7NO2
H 2.4703 -1.0499 0.4159
C 0.9363 0.4389 0.2638
C 1.4130 -0.8709 0.2735
H 0.9302 -2.9558 0.1265
C -0.8138 -1.7320 -0.0741
H 2.7648 1.3185 0.9696
H 2.1911 1.9712 -0.5610
H 1.3931 2.4284 0.9389
C -0.4317 0.6534 0.0984
C 0.5456 -1.9461 0.1119
O -4.0700 0.9442 -1.3344
C 1.8730 1.6037 0.4151
C -1.2846 -0.4269 -0.0775
H -0.8351 1.6566 0.1154
N -2.9256 0.7568 -1.2545
O -2.6500 -0.2408 -0.2186
H -1.5065 -2.5493 -0.2087

Structure: Cc1cccc(ON=O)c1

16
C3H7N3O2S
C 0.8480 0.5074 -1.3600
H -0.9682 1.4628 -1.4287
N -1.8320 1.4142 1.8734
H 1.2500 -0.3909 -1.8198
H -1.3759 -1.1722 0.1524
H -1.1539 -1.7076 1.8531
N 1.1742 0.4505 0.0547
H -0.7862 0.3038 -2.5624
O 1.1643 -2.0076 0.1478
N -0.5868 0.5415 -1.6005
S 0.8336 -0.8677 0.9337
C -0.9557 -0.9249 1.1231
H 1.3885 1.3698 -1.7530
O 1.3710 -0.6455 2.2316
C -1.4666 0.3610 1.5680
H 1.0955 1.3054 0.5864

Structure: N#CCS(=O)(=O)NCN

41
C15H19N5O2
H -0.8637 -1.0348 1.4938
C 5.4533 -4.1814 -0.0421
N -4.2889 0.7102 -1.4666
C -3.7820 2.7879 -0.8336
N -5.0941 2.6484 -1.1515
C -1.2816 1.4132 0.3199
C -3.2842 1.5238 -1.0463
O -0.7303 -1.4995 -0.5293
H 2.7044 -3.5589 -1.9247
H -3.8617 4.7856 -0.1306
H -0.4725 3.2063 -0.5283
H 1.1865 -2.3284 -0.7598
H -1.7138 4.8149 0.9935
C 2.9857 -2.8863 0.0961
O 1.6252 -1.2479 2.1479
C 3.3699 -3.5512 -1.0705
H -2.6591 3.4658 1.5960
H 5.7234 -3.5037 1.9734
C -0.1908 -0.8911 0.6455
H -0.2166 3.0299 1.2025
N -1.9741 1.0818 -0.9238
C 5.0652 -3.5204 1.1161
H 4.8807 -4.7038 -2.0476
H -5.8212 3.3404 -1.1221
H -1.9187 0.0930 -1.1259
C 1.1546 -1.4965 1.0526
C 4.5961 -4.1943 -1.1381
C -3.1115 4.0496 -0.4250
H 0.6078 0.9707 1.2289
C 3.8375 -2.8706 1.2004
C -2.1229 3.8409 0.7207
N 1.7298 -2.2542 0.0858
C -0.9540 2.9064 0.4067
H 0.5786 0.7343 -0.5209
H -1.9055 1.1564 1.1919
H -2.5755 4.4692 -1.2816
H 6.4102 -4.6801 -0.0925
H -1.2362 -2.2732 -0.2715
C 0.0054 0.5988 0.4004
H 3.5390 -2.3569 2.0983
N -5.3944 1.4058 -1.5381

Structure: O=C(Nc1ccccc1)[C@H](O)C[C@H]1CCCc2[nH]nnc2N1